Bonds broken and formed (calculated, isolated molecules, 298.15 K, bond dissociation enthalpies in kcal/mol, ±0.4 kcal/mol)

CSC1C=C1[SiH3] + N -> N[SiH3] + CSC1C=C1
Broken: Si-C in CSC1C=C1[SiH3] 98.5, N-H in N 107.2
Formed: Si-N in N[SiH3] 103.2, C-H in CSC1C=C1 106.4
ΔH = 205.7 - 209.6 = -3.9 kcal/mol

ClC1C=C1 + Br -> ClC1(Br)C=C1 + [H][H]
Broken: C-H in ClC1C=C1 100.5, Br-H in Br 87.2
Formed: C-Br in ClC1(Br)C=C1 68.5, H-H in [H][H] 104.1
ΔH = 187.7 - 172.6 = 15.1 kcal/mol

ClCC1=CC1 + C -> CCl + CC1=CC1
Broken: Cl-C in ClCC1=CC1 67.1, C-H in C 104.7
Formed: Cl-C in CCl 83.6, C-H in CC1=CC1 86.4
ΔH = 171.8 - 170.0 = 1.8 kcal/mol

ClCC1=CC1CCl + N -> NCC1C=C1CCl + Cl
Broken: C-Cl in ClCC1=CC1CCl 81.4, N-H in N 107.2
Formed: C-N in NCC1C=C1CCl 81.7, Cl-H in Cl 103.0
ΔH = 188.6 - 184.7 = 3.9 kcal/mol